## Computed reaction enthalpies from bond strengths (gas phase, 298.15 K, bond dissociation enthalpies in kJ/mol, ±3 kJ/mol)

CC(=O)Nc1ccc2ccc(C#N)nc2c1 + N -> CC(=O)NN + N#Cc1ccc2ccccc2n1: ΔH 118 kJ/mol
  broken: N-C in CC(=O)Nc1ccc2ccc(C#N)nc2c1 463, N-H in N 449
  formed: N-N in CC(=O)NN 321, C-H in N#Cc1ccc2ccccc2n1 473

CC(=O)Nc1ccc2ccc(C(C)(C)C)nc2c1 + [H][H] -> CC(=O)Nc1ccc2ccc(C(C)C)nc2c1 + C: ΔH -47 kJ/mol
  broken: C-C in CC(=O)Nc1ccc2ccc(C(C)(C)C)nc2c1 324, H-H in [H][H] 435
  formed: C-H in CC(=O)Nc1ccc2ccc(C(C)C)nc2c1 368, C-H in C 438